## Conformers, computed (isolated molecules, atoms numbered as in the SMILES, hydrogens last, ±0.1 kcal/mol)

### CCOc1nc(C=O)ncc1N(OB(O)O)B(O)O

conformer,shape,relative energy (kcal/mol)
1,C1-C2-O3-C4 -177°; C2-O3-C4-N5 -1°; N5-C6-C7-O8 179°; C10-C11-N12-O13 124°; C11-N12-O13-B14 111°; hydrogen bond O18-H···O13 2.23 Å,0.00
2,C1-C2-O3-C4 -179°; C2-O3-C4-N5 0°; N5-C6-C7-O8 -179°; C10-C11-N12-O13 59°; C11-N12-O13-B14 87°,0.19
3,C1-C2-O3-C4 174°; C2-O3-C4-N5 3°; N5-C6-C7-O8 180°; C10-C11-N12-O13 -117°; C11-N12-O13-B14 -119°,3.10
4,C1-C2-O3-C4 -180°; C2-O3-C4-N5 3°; N5-C6-C7-O8 0°; C10-C11-N12-O13 31°; C11-N12-O13-B14 79°; hydrogen bond O18-H···O13 2.22 Å,4.12
5,C1-C2-O3-C4 -81°; C2-O3-C4-N5 -4°; N5-C6-C7-O8 -179°; C10-C11-N12-O13 -106°; C11-N12-O13-B14 89°; hydrogen bond O18-H···O13 2.20 Å,5.57

### CC(=O)NC[C@@H](C)OC(=O)CC(F)(F)F

conformer,shape,relative energy (kcal/mol)
1,C1-C2-N4-C5 -170°; C2-N4-C5-C6 88°; N4-C5-C6-C7 173°; C5-C6-O8-C9 89°; C6-O8-C9-O10 9°,0.00
2,C1-C2-N4-C5 173°; C2-N4-C5-C6 -82°; N4-C5-C6-C7 -179°; C5-C6-O8-C9 149°; C6-O8-C9-O10 8°,0.35
3,C1-C2-N4-C5 -177°; C2-N4-C5-C6 101°; N4-C5-C6-C7 -60°; C5-C6-O8-C9 151°; C6-O8-C9-O10 2°,1.05
4,C1-C2-N4-C5 176°; C2-N4-C5-C6 -81°; N4-C5-C6-C7 176°; C5-C6-O8-C9 159°; C6-O8-C9-O10 -3°,1.63
5,C1-C2-N4-C5 -179°; C2-N4-C5-C6 102°; N4-C5-C6-C7 -58°; C5-C6-O8-C9 156°; C6-O8-C9-O10 -1°,1.88

### COC[C@@H](N)C(=O)NCC1CC1

conformer,shape,relative energy (kcal/mol)
1,C1-O2-C3-C4 -179°; O2-C3-C4-N5 61°; C3-C4-N5-H19 -159°; C3-C4-C6-O7 75°; C4-C6-N8-C9 -180°; hydrogen bond N8-H···N5 2.16 Å,0.00
2,C1-O2-C3-C4 -179°; O2-C3-C4-N5 60°; C3-C4-N5-H19 -43°; C3-C4-C6-O7 71°; C4-C6-N8-C9 174°,0.30
3,C1-O2-C3-C4 178°; O2-C3-C4-N5 57°; C3-C4-N5-H19 -66°; C3-C4-C6-O7 34°; C4-C6-N8-C9 -175°,0.48
4,C1-O2-C3-C4 179°; O2-C3-C4-N5 58°; C3-C4-N5-H19 -65°; C3-C4-C6-O7 36°; C4-C6-N8-C9 -173°,0.77
5,C1-O2-C3-C4 76°; O2-C3-C4-N5 58°; C3-C4-N5-H19 -156°; C3-C4-C6-O7 75°; C4-C6-N8-C9 176°; hydrogen bond N8-H···N5 2.15 Å,1.34